## Bond dissociation enthalpy by substituent (calculated, isolated molecules, 298.15 K, ±2 kJ/mol)

substituent: molecule, product, bond dissociation enthalpy (kJ/mol)
ethyl: CCC(C)NC(=O)c1ccccc1, CCC(C)N[C]=O + [c]1ccccc1, 421.2
cyclopropyl: CC(NC(=O)c1ccccc1)C1CC1, CC(N[C]=O)C1CC1 + [c]1ccccc1, 422.0
phenyl: CC(NC(=O)c1ccccc1)c1ccccc1, CC(N[C]=O)c1ccccc1 + [c]1ccccc1, 422.4
methylthio: CSC(C)NC(=O)c1ccccc1, CSC(C)N[C]=O + [c]1ccccc1, 423.1
fluoro: CC(F)NC(=O)c1ccccc1, CC(F)N[C]=O + [c]1ccccc1, 424.3
acetoxy: CC(=O)OC(C)NC(=O)c1ccccc1, CC(=O)OC(C)N[C]=O + [c]1ccccc1, 426.8
formyl: CC(C=O)NC(=O)c1ccccc1, CC(C=O)N[C]=O + [c]1ccccc1, 427.3
hydroxy: CC(O)NC(=O)c1ccccc1, CC(O)N[C]=O + [c]1ccccc1, 429.4